# Computed conformers of C=CO[C@H](/C=C\[C@H]1CO1)C(C)=O (gas phase, atoms numbered as in the SMILES, hydrogens last, machine-learned potential, ±0.4 kJ/mol)

| conformer | shape | relative energy (kJ/mol) |
| --- | --- | --- |
| 1 | C1-C2-O3-C4 -3°; C2-O3-C4-C5 -169°; O3-C4-C5-C6 -22°; C5-C6-C7-C8 148°; O3-C4-C10-C11 34° | 0.00 |
| 2 | C1-C2-O3-C4 1°; C2-O3-C4-C5 -169°; O3-C4-C5-C6 145°; C5-C6-C7-C8 -73°; O3-C4-C10-C11 -162° | 6.75 |
| 3 | C1-C2-O3-C4 -3°; C2-O3-C4-C5 -79°; O3-C4-C5-C6 148°; C5-C6-C7-C8 -92°; O3-C4-C10-C11 -160° | 9.97 |
| 4 | C1-C2-O3-C4 7°; C2-O3-C4-C5 -79°; O3-C4-C5-C6 -18°; C5-C6-C7-C8 -140°; O3-C4-C10-C11 22° | 10.36 |